Geometry and vibrations, computed (gas phase, Å, at the energy minimum)

CO[C@H]1C[C@H](C)C[C@H]1C(C)C, C10H20O:

31
C10H20O
C -0.110 -1.154 1.519
H 0.911 1.328 -1.487
H 3.733 -0.625 0.575
H -0.991 -1.793 1.409
H -1.891 1.291 0.592
H -1.354 -0.544 -0.778
C 2.806 -1.191 0.586
H -1.321 2.423 -1.623
H -1.447 -0.321 3.845
C 0.041 0.731 -1.770
C -0.532 0.253 1.963
C 0.476 -0.285 -2.819
H 2.882 -2.017 -0.129
H -0.250 1.914 0.572
H 0.800 0.216 -3.732
C -0.841 1.000 0.643
C 0.506 -0.940 0.142
H 0.327 0.730 2.435
H -2.574 -0.206 2.492
H 0.606 -1.872 -0.426
H -1.919 1.090 -2.613
H -0.354 -0.946 -3.080
C -1.026 1.658 -2.340
H 0.562 -1.641 2.225
C -0.468 0.043 -0.507
H 1.302 -0.898 -2.462
H 2.660 -1.609 1.585
O 1.774 -0.306 0.223
H -1.954 1.260 3.251
H -0.663 2.160 -3.238
C -1.690 0.248 2.946

Frequencies (harmonic, cm-1): 34, 64, 96, 126, 143, 186, 218, 236, 249, 259, 298, 322, 335, 370, 397, 442, 464, 520, 637, 709, 831, 847, 870, 902, 923, 932, 939, 962, 974, 1008, 1029, 1034, 1098, 1115, 1133, 1155, 1171, 1186, 1192, 1194, 1214, 1240, 1255, 1288, 1291, 1311, 1335, 1340, 1354, 1362, 1382, 1392, 1403, 1405, 1414, 1418, 1477, 1487, 1494, 1497, 1501, 1504, 1504, 1507, 1510, 1517, 1519, 2994, 2997, 3008, 3021, 3022, 3023, 3032, 3044, 3048, 3052, 3054, 3089, 3091, 3093, 3098, 3101, 3104, 3112, 3113, 3135
Zero-point energy: 179.8 kcal/mol
Entropy at 298.15 K (vibrations below 60 cm^-1 counted as 60): 462.2 J/(mol K)
Rotational constants (GHz): 1.299, 0.897, 0.598

CO[C@H]1C[C@H](C)C[C@@H]1C(C)C, C10H20O:

31
C10H20O
H -1.262 3.705 1.381
C 0.759 -2.567 -0.984
H 1.095 -2.657 0.049
C 2.364 -0.428 2.248
H 0.386 1.545 2.252
H -1.212 -1.859 -0.528
H 3.448 -0.366 2.212
C -0.952 0.948 -0.759
H -1.101 -2.438 -2.957
H 0.426 -3.549 -1.321
H 0.991 0.126 -1.152
C -0.355 -1.536 -1.133
C -1.592 3.030 0.591
H 0.379 2.448 -0.024
C -0.549 1.967 0.303
C -0.227 1.063 1.490
H 0.137 -1.086 1.375
C 0.085 -0.170 -0.614
H -0.985 1.369 -1.764
H 1.994 0.257 3.015
H -1.643 -0.778 -2.718
H -2.527 2.567 0.913
C -0.801 -1.457 -2.588
H -1.954 0.566 -0.527
H 2.071 -1.447 2.523
O 1.884 -0.097 0.966
H -1.802 3.628 -0.296
H -1.164 0.757 1.965
H 1.622 -2.277 -1.585
H 0.019 -1.101 -3.215
C 0.468 -0.165 0.880

Frequencies (harmonic, cm-1): 45, 78, 109, 117, 164, 190, 226, 233, 244, 258, 292, 322, 344, 356, 406, 430, 463, 527, 571, 659, 823, 865, 875, 918, 931, 941, 947, 965, 975, 1001, 1026, 1077, 1096, 1121, 1130, 1156, 1174, 1184, 1187, 1195, 1212, 1241, 1266, 1275, 1286, 1302, 1333, 1347, 1356, 1360, 1391, 1395, 1405, 1409, 1416, 1423, 1476, 1480, 1491, 1496, 1500, 1500, 1503, 1507, 1511, 1516, 1517, 2982, 2992, 2993, 3000, 3020, 3024, 3025, 3027, 3030, 3033, 3049, 3091, 3095, 3097, 3100, 3104, 3105, 3113, 3115, 3135
Zero-point energy: 179.6 kcal/mol
Entropy at 298.15 K (vibrations below 60 cm^-1 counted as 60): 460.1 J/(mol K)
Rotational constants (GHz): 1.180, 0.924, 0.557

CO[C@H]1C[C@@H](C)C[C@@H]1C(C)C, C10H20O:

31
C10H20O
H 1.627 -3.628 1.143
O 0.619 -1.915 0.796
H -0.977 1.753 2.807
C -0.349 0.272 0.537
H 0.160 3.070 2.520
H -1.146 2.767 1.376
H -1.109 1.947 -0.677
H 2.180 0.029 1.751
H -2.626 -0.401 -2.684
H 1.048 1.883 0.529
H 2.041 1.462 2.772
H 2.511 -2.452 0.145
C -0.423 2.288 2.033
C -0.705 0.183 -1.902
H 0.948 0.093 3.001
H 1.177 -3.392 -0.557
C -0.253 -1.186 -1.407
C -1.739 0.146 -3.011
H -1.350 -0.347 -3.903
H 1.484 -0.461 -0.368
H -1.125 -1.800 -1.161
H 0.356 -1.726 -2.133
C 1.474 0.688 2.254
H -2.254 0.634 -0.472
C 1.529 -2.893 0.349
H 0.179 0.719 -2.262
H -0.998 -0.222 1.266
H -2.051 1.152 -3.293
C 0.483 1.318 1.281
C 0.483 -0.843 -0.115
C -1.195 0.862 -0.615

Frequencies (harmonic, cm-1): 49, 76, 85, 126, 168, 194, 224, 227, 245, 259, 283, 323, 343, 354, 420, 439, 474, 522, 546, 633, 794, 866, 891, 920, 931, 943, 953, 970, 978, 1012, 1042, 1078, 1097, 1106, 1141, 1166, 1175, 1180, 1186, 1198, 1223, 1236, 1268, 1278, 1295, 1299, 1314, 1352, 1356, 1363, 1390, 1394, 1404, 1409, 1416, 1424, 1479, 1489, 1491, 1497, 1500, 1503, 1504, 1508, 1511, 1515, 1517, 2946, 2989, 2992, 3007, 3025, 3027, 3028, 3030, 3034, 3043, 3052, 3087, 3094, 3099, 3102, 3106, 3106, 3114, 3120, 3135
Zero-point energy: 179.7 kcal/mol
Entropy at 298.15 K (vibrations below 60 cm^-1 counted as 60): 461.8 J/(mol K)
Rotational constants (GHz): 1.170, 0.933, 0.558

CC(C)(C)[C@H]1CCN(Cl)C1, C8H16ClN:

26
C8H16ClN
H 2.089 2.286 -0.562
H 0.420 2.768 -0.245
H -0.982 -2.262 -1.218
C -1.756 -1.495 -1.092
C -0.650 0.302 0.129
C 0.840 0.687 0.199
H -0.242 -1.629 1.073
H -0.395 -0.095 -2.034
H 2.796 -0.072 -0.288
C 1.209 0.974 1.654
H -1.332 -0.603 2.026
C 1.049 1.960 -0.621
H -1.951 0.595 -1.601
H 0.807 1.804 -1.672
H -1.212 1.174 0.470
H 1.685 -1.328 0.240
C -1.045 -0.885 1.017
C -1.176 -0.096 -1.278
H 2.243 1.315 1.724
H -2.595 -1.726 -1.743
H 1.545 -0.645 -1.382
N -2.203 -1.432 0.303
H 0.568 1.752 2.072
H 1.110 0.083 2.275
C 1.760 -0.408 -0.340
Cl -2.584 -3.022 0.894

Frequencies (harmonic, cm-1): 48, 81, 142, 202, 241, 253, 272, 279, 307, 313, 369, 379, 397, 440, 477, 503, 624, 710, 795, 846, 886, 948, 950, 960, 977, 988, 994, 1022, 1029, 1056, 1095, 1116, 1160, 1191, 1240, 1248, 1262, 1266, 1296, 1319, 1333, 1346, 1364, 1389, 1403, 1406, 1432, 1486, 1491, 1492, 1499, 1509, 1514, 1520, 1524, 1529, 2990, 3002, 3025, 3027, 3036, 3047, 3081, 3100, 3103, 3104, 3105, 3108, 3115, 3120, 3122, 3132
Zero-point energy: 146.0 kcal/mol
Entropy at 298.15 K (vibrations below 60 cm^-1 counted as 60): 427.4 J/(mol K)
Rotational constants (GHz): 2.322, 0.618, 0.565

O=[N+]([O-])N[C@H]1CCC[C@H](Cl)C1, C6H11ClN2O2:

22
C6H11ClN2O2
O -3.815 0.706 1.698
H -1.369 -0.392 -1.775
H 2.879 -0.693 -1.180
C 1.979 -0.137 -0.923
C 1.778 -0.152 0.584
C 0.483 0.532 0.992
H -0.867 -1.078 0.548
N -1.924 0.731 0.562
Cl 1.783 -1.855 1.182
H 0.920 -0.594 -2.740
H 2.620 0.314 1.088
N -2.644 0.363 1.680
H 2.142 0.905 -1.214
C -0.509 0.040 -1.259
H 0.665 -1.753 -1.448
H -2.583 0.881 -0.188
H 0.332 0.452 2.065
H 0.571 1.593 0.738
C 0.768 -0.689 -1.665
O -2.047 -0.230 2.559
C -0.719 -0.038 0.248
H -0.443 1.092 -1.552

Frequencies (harmonic, cm-1): 70, 71, 94, 141, 210, 256, 297, 332, 364, 392, 456, 482, 546, 581, 664, 718, 770, 789, 827, 875, 886, 921, 942, 985, 1034, 1060, 1081, 1109, 1130, 1147, 1168, 1236, 1253, 1299, 1303, 1320, 1339, 1355, 1378, 1385, 1390, 1400, 1427, 1440, 1480, 1487, 1498, 1509, 1655, 3018, 3025, 3035, 3051, 3058, 3076, 3099, 3103, 3111, 3128, 3580
Zero-point energy: 114.1 kcal/mol
Entropy at 298.15 K (vibrations below 60 cm^-1 counted as 60): 421.5 J/(mol K)
Rotational constants (GHz): 1.684, 0.582, 0.481